## Enthalpies of isomers (calculated, isolated molecules, 298.15 K, ±0.2 kcal/mol)

### C6H7FO3

isomer: ΔH relative to the lowest isomer listed (kcal/mol)
CC(=O)[C@@H]1C[C@@H](F)C(=O)O1: 0.6
CC(=O)[C@@H]1C[C@H](F)C(=O)O1: 0.0

### C5H7N3

C=CC/C=C\N=[N+]=[N-]: 0.0
C=CC/C=C/N=[N+]=[N-]: 0.4

### C13H21F3N2S

CN[C@@H](C)[C@@H]1S[C@@]23CCC[C@H]2CC[C@@H]3N1C(F)(F)F: 47.3
CN[C@@H](C)[C@@H]1S[C@]23CCC[C@@H]2CC[C@@H]3N1C(F)(F)F: 8.8
CN[C@@H](C)[C@@H]1S[C@@]23CCC[C@@H]2CC[C@@H]3N1C(F)(F)F: 10.0
CN[C@@H](C)[C@@H]1S[C@@]23CCC[C@@H]2CC[C@H]3N1C(F)(F)F: 0.0

### C8H15NOS

ON[C@@H]1CS[C@@H]2CCCC[C@H]12: 0.8
ON[C@@H]1CS[C@H]2CCCC[C@H]21: 0.7
ON[C@@H]1CS[C@@H]2CCCC[C@@H]12: 0.0
ON[C@@H]1CS[C@H]2CCCC[C@@H]21: 0.1